Enthalpies of homolysis of CC(c1ccc2cc(C(=O)O)ncc2c1)C1CCCC1 (computed, gas phase, 298.15 K, ±3 kJ/mol)

bond: radicals formed; enthalpy of homolysis (kJ/mol)
C-C: [CH3] (methyl radical) + O=C(O)c1cc2ccc([CH]C3CCCC3)cc2cn1; 320
C-C: C[CH]C1CCCC1 + O=C(O)c1cc2cc[c]cc2cn1; 432
C-C: CC(c1ccc2c[c]ncc2c1)C1CCCC1 + O=[C]O; 439
C-O: CC(c1ccc2cc([C]=O)ncc2c1)C1CCCC1 + [OH] (hydroxyl radical); 472
C-C: C[CH]c1ccc2cc(C(=O)O)ncc2c1 + [CH]1CCCC1; 306
C-H: [CH2]C(c1ccc2cc(C(=O)O)ncc2c1)C1CCCC1 + [H] (hydrogen atom); 426
C-H: C[C](c1ccc2cc(C(=O)O)ncc2c1)C1CCCC1 + [H] (hydrogen atom); 364
C-H: CC(c1[c]cc2cc(C(=O)O)ncc2c1)C1CCCC1 + [H] (hydrogen atom); 469
C-H: CC(c1c[c]c2cc(C(=O)O)ncc2c1)C1CCCC1 + [H] (hydrogen atom); 476
C-H: CC(c1ccc2[c]c(C(=O)O)ncc2c1)C1CCCC1 + [H] (hydrogen atom); 485
O-H: CC(c1ccc2cc(C([O])=O)ncc2c1)C1CCCC1 + [H] (hydrogen atom); 470
C-H: CC(c1ccc2cc(C(=O)O)n[c]c2c1)C1CCCC1 + [H] (hydrogen atom); 451
C-H: CC(c1[c]c2cnc(C(=O)O)cc2cc1)C1CCCC1 + [H] (hydrogen atom); 475
C-H: CC([C]1CCCC1)c1ccc2cc(C(=O)O)ncc2c1 + [H] (hydrogen atom); 398
C-H: CC(c1ccc2cc(C(=O)O)ncc2c1)C1[CH]CCC1 + [H] (hydrogen atom); 404
C-H: CC(c1ccc2cc(C(=O)O)ncc2c1)C1C[CH]CC1 + [H] (hydrogen atom); 402